Relaxed molecules: computed positions (Å); atoms in no particular order

23
C7H14O2
H -0.365 -3.080 -1.095
H 1.360 -1.349 -1.629
H -0.269 -0.724 -1.864
H -2.185 -1.605 -0.313
H 1.438 3.528 -1.454
H 0.596 -2.682 0.317
C -0.148 -2.285 -0.380
H 0.090 3.318 -0.304
H -0.422 -1.083 2.119
O 1.740 2.105 0.013
H -1.788 -2.770 0.941
C 0.439 -1.081 -1.111
H -2.042 -0.462 1.874
C -1.129 -0.752 1.354
H -1.270 0.822 -0.116
C -1.407 -1.905 0.394
H -0.318 1.259 1.305
C -0.546 0.448 0.614
H 1.615 4.080 0.230
C 1.175 3.324 -0.417
H 1.486 -0.264 0.578
O 1.240 1.107 -0.924
C 0.714 0.047 -0.135

SMILES: COOC1CCCCC1

19
C5H11NO2
H 1.586 0.535 0.552
H 1.593 -1.801 -2.529
O -0.773 1.917 2.200
H -2.253 0.614 1.557
H -2.390 2.301 1.066
H 1.506 -2.068 0.388
N 1.536 -2.444 -0.546
C 1.211 -1.550 -1.548
O 0.882 0.017 0.954
C -1.012 1.145 -0.113
C -1.684 1.485 1.208
H -0.399 1.989 -0.438
H 2.333 -3.028 -0.720
H -1.783 0.987 -0.873
C -0.155 -0.109 -0.053
H 0.191 0.139 -2.242
H -0.765 -0.936 0.326
H -0.050 1.281 2.196
C 0.427 -0.471 -1.383

SMILES: N/C=C\[C@@H](O)CCO